**Computed conformers (gas phase, atoms numbered as in the SMILES, hydrogens last, ±0.004 eV)**

C[C@@]1(S(C)(=O)=O)C[C@@H](SCc2n[nH]nc2C=O)[C@@H](O)[C@@H]1Br:

{"conformer": "1", "shape": "C1-C2-S3-C4 -45°; C7-C8-S9-C10 45°; C8-S9-C10-C11 79°; S9-C10-C11-N12 62°; N14-C15-C16-O17 -174°", "delta_e_ev": 0.000}
{"conformer": "2", "shape": "C1-C2-S3-C4 -47°; C7-C8-S9-C10 -173°; C8-S9-C10-C11 129°; S9-C10-C11-N12 104°; N14-C15-C16-O17 178°", "delta_e_ev": 0.061}
{"conformer": "3", "shape": "C1-C2-S3-C4 -65°; C7-C8-S9-C10 -168°; C8-S9-C10-C11 66°; S9-C10-C11-N12 -98°; N14-C15-C16-O17 -177°", "delta_e_ev": 0.066}
{"conformer": "4", "shape": "C1-C2-S3-C4 -46°; C7-C8-S9-C10 -151°; C8-S9-C10-C11 -65°; S9-C10-C11-N12 96°; N14-C15-C16-O17 177°", "delta_e_ev": 0.098}
{"conformer": "5", "shape": "C1-C2-S3-C4 -171°; C7-C8-S9-C10 -168°; C8-S9-C10-C11 69°; S9-C10-C11-N12 82°; N14-C15-C16-O17 -179°; hydrogen bond O19-H···O17 1.94 Å", "delta_e_ev": 0.123}

C[C@@]1(S(C)(=O)=O)C[C@@H](SCc2n[nH]nc2C=O)[C@@H](O)[C@H]1Br:

{"conformer": "1", "shape": "C1-C2-S3-C4 -65°; C7-C8-S9-C10 45°; C8-S9-C10-C11 156°; S9-C10-C11-N12 104°; N14-C15-C16-O17 177°; hydrogen bond O19-H···O17 1.87 Å", "delta_e_ev": 0.000}
{"conformer": "2", "shape": "C1-C2-S3-C4 -64°; C7-C8-S9-C10 -170°; C8-S9-C10-C11 65°; S9-C10-C11-N12 -97°; N14-C15-C16-O17 -178°", "delta_e_ev": 0.004}
{"conformer": "3", "shape": "C1-C2-S3-C4 -66°; C7-C8-S9-C10 -151°; C8-S9-C10-C11 67°; S9-C10-C11-N12 83°; N14-C15-C16-O17 179°", "delta_e_ev": 0.013}
{"conformer": "4", "shape": "C1-C2-S3-C4 -64°; C7-C8-S9-C10 -141°; C8-S9-C10-C11 -65°; S9-C10-C11-N12 98°; N14-C15-C16-O17 176°", "delta_e_ev": 0.107}
{"conformer": "5", "shape": "C1-C2-S3-C4 56°; C7-C8-S9-C10 -56°; C8-S9-C10-C11 -53°; S9-C10-C11-N12 99°; N14-C15-C16-O17 177°", "delta_e_ev": 0.135}